## Conformers of C[Si](C)(C)[C@H]1[C@@H](CO)CC[C@@H]1F, calculated (isolated molecules, atoms numbered as in the SMILES, hydrogens last, machine-learned potential, ±0.1 kcal/mol)

conformer: shape, energy above the lowest (kcal/mol)
1: C1-Si2-C5-C6 -44°; C5-C6-C7-O8 -61°; C6-C7-O8-H26 -61°, 0.00
2: C1-Si2-C5-C6 -73°; C5-C6-C7-O8 58°; C6-C7-O8-H26 -179°, 0.51
3: C1-Si2-C5-C6 -171°; C5-C6-C7-O8 -176°; C6-C7-O8-H26 178°, 0.70
4: C1-Si2-C5-C6 -71°; C5-C6-C7-O8 177°; C6-C7-O8-H26 178°, 0.76
5: C1-Si2-C5-C6 176°; C5-C6-C7-O8 -75°; C6-C7-O8-H26 -180°, 0.95